# Conformers, computed (gas phase, atoms numbered as in the SMILES, hydrogens last, ±0.004 eV)

## NCOCC(N)=O

conformer	shape	relative energy (eV)
1	H8-N1-C2-O3 60°; N1-C2-O3-C4 178°; C2-O3-C4-C5 178°; O3-C4-C5-N6 -3°; C4-C5-N6-H14 1°	0.000
2	H8-N1-C2-O3 -69°; N1-C2-O3-C4 70°; C2-O3-C4-C5 171°; O3-C4-C5-N6 -1°; C4-C5-N6-H14 -1°	0.002
3	H8-N1-C2-O3 -62°; N1-C2-O3-C4 -179°; C2-O3-C4-C5 -84°; O3-C4-C5-N6 -16°; C4-C5-N6-H14 -7°	0.030
4	H8-N1-C2-O3 -88°; N1-C2-O3-C4 -66°; C2-O3-C4-C5 177°; O3-C4-C5-N6 -5°; C4-C5-N6-H14 3°	0.068
5	H8-N1-C2-O3 -83°; N1-C2-O3-C4 -67°; C2-O3-C4-C5 -87°; O3-C4-C5-N6 -11°; C4-C5-N6-H14 -172°	0.085

## C=C[C@H](OC(=O)CC(=C)C)SC

conformer	shape	relative energy (eV)
1	C1-C2-C3-O4 5°; C2-C3-O4-C5 152°; C3-O4-C5-O6 -5°; O4-C5-C7-C8 -83°; C5-C7-C8-C9 -4°	0.000
2	C1-C2-C3-O4 3°; C2-C3-O4-C5 130°; C3-O4-C5-O6 -5°; O4-C5-C7-C8 -95°; C5-C7-C8-C9 104°	0.017
3	C1-C2-C3-O4 -125°; C2-C3-O4-C5 134°; C3-O4-C5-O6 1°; O4-C5-C7-C8 -168°; C5-C7-C8-C9 -115°	0.055
4	C1-C2-C3-O4 -133°; C2-C3-O4-C5 149°; C3-O4-C5-O6 -3°; O4-C5-C7-C8 -178°; C5-C7-C8-C9 -113°	0.084
5	C1-C2-C3-O4 146°; C2-C3-O4-C5 133°; C3-O4-C5-O6 -2°; O4-C5-C7-C8 174°; C5-C7-C8-C9 114°	0.088

## CN(C)[C@H]1CCCCC[C@H]2S[C@H](F)S[C@@H]21

conformer	shape	relative energy (eV)
1	C1-N2-C4-C5 71°	0.000
2	C1-N2-C4-C5 -51°	0.075
3	C1-N2-C4-C5 -52°	0.179
4	C1-N2-C4-C5 29°	0.228

## CN(C)[C@H]1CCCCC[C@H]2S[C@@H](F)S[C@H]21

conformer	shape	relative energy (eV)
1	C1-N2-C4-C5 -172°	0.000
2	C1-N2-C4-C5 67°	0.051
3	C1-N2-C4-C5 -74°	0.153
4	C1-N2-C4-C5 60°	0.170

## CN([C@H]1CNC[C@H]1S(N)(=O)=O)[C@]12CCCC[C@@H]1CCCCS2

conformer	shape	relative energy (eV)
1	C1-N2-C3-C4 -35°; C6-C7-S8-N9 64°; C7-S8-N9-H33 77°; C1-N2-C12-C13 -40°; N2 on C12 axial; S22 on C12 equatorial; C18 on C17 equatorial	0.000
2	C1-N2-C3-C4 -31°; C6-C7-S8-N9 -63°; C7-S8-N9-H33 118°; C1-N2-C12-C13 89°; N2 on C12 axial; S22 on C12 equatorial; C18 on C17 equatorial	0.023
3	C1-N2-C3-C4 -19°; C6-C7-S8-N9 180°; C7-S8-N9-H33 83°; C1-N2-C12-C13 -42°; N2 on C12 axial; S22 on C12 equatorial; C18 on C17 equatorial; hydrogen bond N9-H···N2 2.08 Å	0.060
4	C1-N2-C3-C4 -61°; C6-C7-S8-N9 67°; C7-S8-N9-H33 -127°; C1-N2-C12-C13 -54°; N2 on C12 axial; S22 on C12 equatorial; C18 on C17 equatorial	0.160
5	C1-N2-C3-C4 -43°; C6-C7-S8-N9 -60°; C7-S8-N9-H33 -111°; C1-N2-C12-C13 73°	0.181

## CN([C@H]1CNC[C@@H]1S(N)(=O)=O)[C@]12CCCC[C@H]1CCCCS2

conformer	shape	relative energy (eV)
1	C1-N2-C3-C4 -45°; C6-C7-S8-N9 -69°; C7-S8-N9-H33 52°; C1-N2-C12-C13 -42°; N2 on C12 axial; S22 on C12 equatorial; C18 on C17 axial; hydrogen bond N9-H···N5 2.25 Å	0.000
2	C1-N2-C3-C4 -46°; C6-C7-S8-N9 64°; C7-S8-N9-H33 -120°; C1-N2-C12-C13 -41°; N2 on C12 axial; S22 on C12 equatorial; C18 on C17 axial	0.065
3	C1-N2-C3-C4 -35°; C6-C7-S8-N9 -64°; C7-S8-N9-H33 111°; C1-N2-C12-C13 -41°; N2 on C12 axial; S22 on C12 equatorial; C18 on C17 axial	0.168
4	C1-N2-C3-C4 -94°; C6-C7-S8-N9 -70°; C7-S8-N9-H33 -92°; C1-N2-C12-C13 154°; N2 on C12 axial; S22 on C12 equatorial; C18 on C17 axial	0.251
5	C1-N2-C3-C4 -60°; C6-C7-S8-N9 -65°; C7-S8-N9-H33 112°; C1-N2-C12-C13 -57°; N2 on C12 equatorial; S22 on C12 axial; C18 on C17 equatorial	0.354